**Bond lengths and angles (computed, isolated molecules, atoms numbered as in the SMILES, hydrogens last)**

COC(=O)[C@H]1CC[C@H](Cc2cnsc2Cl)C1

bond: length (Å)
- C1-O2: 1.432
- O2-C3: 1.344
- C3=O4: 1.206
- C3-C5: 1.505
- C5-C6: 1.562
- C6-C7: 1.531
- C7-C8: 1.527
- C8-C9: 1.525
- C9-C10: 1.496
- C10:C11: 1.422
- C11:N12: 1.318
- N12:S13: 1.644
- S13:C14: 1.709
- C14-Cl15: 1.709
- C8-C16: 1.527
- C16-C5: 1.535
- C14:C10: 1.370

angle: value (degrees)
- C1-O2-C3: 114.5
- O2-C3-O4: 123.2
- O2-C3-C5: 111.0
- O4-C3-C5: 125.8
- C3-C5-C6: 109.1
- C3-C5-C16: 111.9
- C6-C5-C16: 105.5
- C5-C6-C7: 105.1
- C6-C7-C8: 103.5
- C7-C8-C9: 114.9
- C7-C8-C16: 102.1
- C9-C8-C16: 113.7
- C8-C9-C10: 112.3
- C9-C10-C11: 125.1

COC(=O)[C@H]1CC[C@@H](Cc2cnsc2Cl)C1

bond: length (Å)
- C1-O2: 1.431
- O2-C3: 1.344
- C3=O4: 1.206
- C3-C5: 1.508
- C5-C6: 1.554
- C6-C7: 1.524
- C7-C8: 1.526
- C8-C9: 1.526
- C9-C10: 1.496
- C10:C11: 1.420
- C11:N12: 1.319
- N12:S13: 1.643
- S13:C14: 1.707
- C14-Cl15: 1.709
- C8-C16: 1.535
- C16-C5: 1.541
- C14:C10: 1.371

angle: value (degrees)
- C1-O2-C3: 114.6
- O2-C3-O4: 123.0
- O2-C3-C5: 110.9
- O4-C3-C5: 126.0
- C3-C5-C6: 108.7
- C3-C5-C16: 112.2
- C6-C5-C16: 105.4
- C5-C6-C7: 104.0
- C6-C7-C8: 102.8
- C7-C8-C9: 113.8
- C7-C8-C16: 103.0
- C9-C8-C16: 113.8
- C8-C9-C10: 112.7
- C9-C10-C11: 125.9

CC(C)[C@]12CSC[C@H]1CCN2

bond: length (Å)
- C1-C2: 1.529
- C2-C3: 1.529
- C2-C4: 1.540
- C4-C5: 1.544
- C5-S6: 1.804
- S6-C7: 1.806
- C7-C8: 1.529
- C8-C9: 1.530
- C9-C10: 1.529
- C10-N11: 1.465
- C8-C4: 1.573
- N11-C4: 1.475

angle: value (degrees)
- C1-C2-C3: 108.4
- C1-C2-C4: 113.6
- C3-C2-C4: 112.6
- C2-C4-C5: 110.8
- C2-C4-C8: 112.7
- C2-C4-N11: 111.3
- C5-C4-C8: 106.3
- C5-C4-N11: 108.8
- C8-C4-N11: 106.7
- C4-C5-S6: 107.4
- C5-S6-C7: 88.1
- S6-C7-C8: 105.6
- C7-C8-C9: 113.1
- C7-C8-C4: 109.1